Electron affinities of radicals, calculated (isolated molecules, 298.15 K, machine-learned potential, ±3 kJ/mol):

radical	anion	electron affinity (kJ/mol)
[O]C1C(Cl)CC1C(F)F	[O-]C1C(Cl)CC1C(F)F	272
CSc1csc([O])n1	CSc1csc([O-])n1	252
NC(CB([O])O)[N+](=O)[O-]	NC(CB([O-])O)[N+](=O)[O-]	335
CC(C)[CH]C(=O)c1cccc(C(=O)O)c1	CC(C)[CH-]C(=O)c1cccc(C(=O)O)c1	216
CC(C)CC(=O)c1cccc(C([O])=O)c1	CC(C)CC(=O)c1cccc(C(=O)[O-])c1	374
[CH2]S(=O)(=O)C1CNC(COc2nc(N)no2)C1	[CH2-]S(=O)(=O)C1CNC(COc2nc(N)no2)C1	245
CS(=O)(=O)[C]1CNC(COc2nc(N)no2)C1	CS(=O)(=O)[C-]1CNC(COc2nc(N)no2)C1	208
CS(=O)(=O)C1C[N]C(COc2nc(N)no2)C1	CS(=O)(=O)C1C[N-]C(COc2nc(N)no2)C1	186
CS(=O)(=O)C1CNC(COc2nc([NH])no2)C1	CS(=O)(=O)C1CNC(COc2nc([NH-])no2)C1	265
O=C[C]1CC(c2ccccc2)C(=O)O1	O=C[C-]1CC(c2ccccc2)C(=O)O1	199
O=CC1C[C](c2ccccc2)C(=O)O1	O=CC1C[C-](c2ccccc2)C(=O)O1	228
CC[N]S(=O)(=O)c1cccc(C(C)=O)c1	CC[N-]S(=O)(=O)c1cccc(C(C)=O)c1	328
[CH2]C(=O)c1cccc(S(=O)(=O)NCC)c1	[CH2-]C(=O)c1cccc(S(=O)(=O)NCC)c1	239